Reaction enthalpies from bond strengths (calculated, isolated molecules, 298.15 K, bond dissociation enthalpies in kJ/mol, machine-learned potential, ±2 kJ/mol):

CS(=O)(=O)CC#CCC(N)=O + chlorine, ClCl → NC(=O)CC#CCS(=O)(=O)CCl + hydrogen chloride, Cl
Broken: C-H in CS(=O)(=O)CC#CCC(N)=O 439.3, Cl-Cl in chlorine, ClCl 242.0
Formed: C-Cl in NC(=O)CC#CCS(=O)(=O)CCl 335.9, H-Cl in hydrogen chloride, Cl 431.1
ΔH = 681.3 - 767.0 = -85.7 kJ/mol